## Calculated tautomers (gas phase, 298.15 K, machine-learned potential, ±0.6 kcal/mol)

tautomer A,tautomer B,ΔH (A to B) (kcal/mol),ΔG (A to B) (kcal/mol)
O=C(OC=[N+]([O-])O)c1cccc(Cl)c1,O=C(OC[N+](=O)[O-])c1cccc(Cl)c1,-15.9,-15.2